Enthalpies of isomers (computed, gas phase, 298.15 K)

C5H7N5O2S (±1 kJ/mol):

isomer: relative enthalpy (kJ/mol)
CN/C(=N\O)c1snnc1C(N)=O: 0.0
CN/C(=N/O)c1snnc1C(N)=O: 0.2

C10H19N11 (±1.3 kJ/mol):

CN[C@](N)(Nc1ccccn1)N[C@@H](NN)c1nnnn1C: 0.0
CN[C@](N)(Nc1ccccn1)N[C@H](NN)c1nnnn1C: 3.1

C12H16N2O2S (±1.1 kJ/mol):

CC(C)(C)[C@]1([N+](=O)[O-])C[C@H]1/C=C/c1ccns1: 0.0
CC(C)(C)[C@]1([N+](=O)[O-])C[C@H]1/C=C\c1ccns1: 0.3
CC(C)(C)[C@]1([N+](=O)[O-])C[C@@H]1/C=C\c1ccns1: 4.9
CC(C)(C)[C@]1([N+](=O)[O-])C[C@@H]1/C=C/c1ccns1: 6.6

C18H22FNO2S2 (±1.4 kJ/mol):

O=Cc1cc(CC[C@]23CC[C@H]2CCS3)c(O[C@@H]2CS[C@@H](F)C2)cn1: 0.0
O=Cc1cc(CC[C@]23CC[C@H]2CCS3)c(O[C@@H]2CS[C@H](F)C2)cn1: 0.4
O=Cc1cc(CC[C@]23CC[C@H]2CCS3)c(O[C@H]2CS[C@@H](F)C2)cn1: 6.9
O=Cc1cc(CC[C@]23CC[C@@H]2CCS3)c(O[C@H]2CS[C@H](F)C2)cn1: 94.1

C11H8N6 (±3 kJ/mol):

C(=N\c1cc2ncncc2cn1)/c1c[nH]cn1: 0.0
c1cnc(/N=N/c2[nH]cc3ccncc23)nc1: 133.5
C(=N\c1cccc2cnccc12)/n1cnnn1: 136.2
C(=N\c1cc2ccccc2nn1)/c1c[nH]nn1: 174.6
C(=C/c1[nH]nc2cnncc12)/c1cnccn1: 178.1

C16H17F3N2 (±4 kJ/mol):

NNc1cc(C(F)(F)F)ccc1CCCc1ccccc1: 0.0
CN(c1cccc2c1CCCC2)c1cc(F)cn1C(F)F: 28.5
C#C[C@H]1CCC[C@@](/N=C/c2ccncc2C)(C(F)(F)F)C1: 119.1

C19H29N (±1.3 kJ/mol):

CC(C)(C)[C@H]1CC[C@H]2C[C@@H](Nc3ccccc3)CC[C@@H]21: 0.0
CC(C)(C)[C@H]1CC[C@H]2C[C@H](Nc3ccccc3)CC[C@@H]21: 2.9
CC(C)(C)[C@H]1CC[C@H]2C[C@H](Nc3ccccc3)CC[C@H]21: 11.1
CC(C)(C)[C@H]1CC[C@H]2C[C@@H](Nc3ccccc3)CC[C@H]21: 19.0

C9H9NO3 (±2 kJ/mol):

CC(=O)Oc1cccc(C(N)=O)c1: 0.0
O=Cc1cccc(NCC(=O)O)c1: 55.9
COC(=O)c1cccc(C(C)=O)n1: 74.2
O=[N+]([O-])C/C=C/c1cccc(O)c1: 383.4
O=[N+]([O-])c1ccc(/C=C/CO)cc1: 403.5
C=CCOc1cccc([N+](=O)[O-])c1: 441.1